Geometry, computed (gas phase, Å, at the energy minimum):

**C#CCC/N=C(/CP(C)C)OC, C9H16NOP**

Rotational constants (GHz): 1.081, 0.567, 0.485

28
C#CCC/N=C(/CP(C)C)OC
C 2.70 0.53 -0.88
H -2.54 -2.70 0.95
H -1.89 2.54 1.28
H -0.31 3.21 1.73
C 2.20 0.74 -2.24
H -1.72 -3.11 2.47
H 0.54 1.56 -3.29
H 2.13 -0.22 -2.75
H -0.40 -2.68 -0.50
O -0.23 1.98 0.15
C -0.83 2.32 1.40
H 0.90 2.40 -1.77
H 1.06 -1.73 -0.19
C -1.53 -0.12 0.20
N -0.14 0.54 -1.63
H -2.33 0.41 0.73
C 3.08 0.36 0.25
H 0.68 -3.12 0.84
C 0.83 1.42 -2.25
H 2.92 1.35 -2.79
C 0.25 -2.29 0.28
C -2.07 -2.29 1.84
H -0.69 1.53 2.13
C -0.60 0.84 -0.49
H -2.81 -1.73 2.41
H 3.41 0.21 1.25
H -1.98 -0.74 -0.57
P -0.65 -1.19 1.43

**C#CCC/N=C(/C[Si](C)(C)C)OC, C10H19NOSi**

Rotational constants (GHz): 0.911, 0.359, 0.282

32
C#CCC/N=C(/C[Si](C)(C)C)OC
C 0.59 0.23 0.93
H 1.76 -1.78 -2.14
H -3.94 0.04 1.64
H 0.64 0.17 3.67
C 2.27 -0.44 -0.55
H 0.84 1.85 3.12
Si -2.10 0.23 -0.02
C 3.75 -1.18 -2.38
H -1.76 2.40 -1.16
H 2.88 0.46 -0.39
C 2.37 -0.89 -2.00
H -2.97 -1.75 -1.21
C -2.14 -1.57 -0.53
C -3.74 0.66 0.77
H -2.26 -2.22 0.34
H -4.56 0.52 0.07
H -0.90 1.56 1.67
H -3.76 1.70 1.10
C -0.82 0.52 1.33
H 1.97 -0.11 -2.65
H -1.08 -0.08 2.20
C 4.91 -1.41 -2.66
N 0.87 -0.18 -0.24
C -1.82 1.35 -1.48
H -0.89 1.10 -1.98
H -1.21 -1.84 -1.03
H -2.64 1.27 -2.19
H 2.67 -1.21 0.11
H 5.92 -1.61 -2.92
O 1.60 0.40 1.83
H 2.25 0.92 3.66
C 1.30 0.87 3.14

**C#CCC/N=C(\C[Si](C)(C)C)OC, C10H19NOSi**

Rotational constants (GHz): 0.862, 0.458, 0.385

32
C#CCC/N=C(\C[Si](C)(C)C)OC
H -0.35 -2.43 0.52
Si -0.70 -0.33 1.78
N 1.02 -0.30 -1.43
H -1.19 0.91 -0.31
H -1.15 -0.69 -3.98
H 1.64 -0.93 2.31
H 0.55 -0.21 -4.01
H -3.00 0.53 2.12
C -0.76 1.24 -3.27
H 3.28 0.97 -1.46
H 1.15 0.49 3.22
C 0.82 -0.49 2.86
H 0.04 -1.91 -2.27
C -1.16 -2.02 1.12
C -0.37 -0.16 -3.43
H 0.61 -1.11 3.73
H -1.37 3.40 -2.96
C -0.15 -0.85 -2.08
H 3.99 1.14 0.17
H -1.86 1.36 3.17
H -2.40 -0.26 3.58
C -1.09 2.39 -3.10
C -0.33 0.84 0.35
C 0.89 0.45 -0.42
H -2.06 -1.97 0.50
H -1.36 -2.71 1.94
H 3.38 -0.44 -0.41
H -1.06 -0.78 -1.49
O 1.99 0.99 0.16
H -0.16 1.84 0.77
C -2.12 0.39 2.75
C 3.24 0.64 -0.43

**C#CC/N=C(\CCCl)OC, C7H10ClNO**

Rotational constants (GHz): 1.221, 0.836, 0.610

20
C#CC/N=C(\CCCl)OC
H 1.05 2.87 -0.17
C -0.20 -1.19 -3.33
C 1.30 -0.97 -1.13
C -1.16 -0.46 0.38
H -1.06 -1.34 -0.26
H 1.10 -1.82 -0.47
H 1.75 2.14 1.28
O -0.22 1.61 0.89
C 0.49 -1.10 -2.34
H -2.06 0.08 0.06
H 0.49 3.40 1.45
C -1.36 -0.88 1.82
H -0.79 -1.27 -4.20
H -2.23 -1.52 1.93
Cl 0.05 -1.83 2.40
H -1.44 -0.02 2.48
H 2.35 -1.02 -1.40
C 0.01 0.46 0.21
N 1.09 0.30 -0.44
C 0.84 2.56 0.85

**C#CC/N=C(/CN)OC, C6H10N2O**

Rotational constants (GHz): 2.196, 1.116, 0.858

19
C#CC/N=C(/CN)OC
H -1.00 2.07 -0.78
H 0.93 -1.82 -1.46
C 1.17 -1.33 -0.52
H -1.31 -2.10 -1.43
C -0.73 2.22 1.29
N 0.76 1.03 -0.22
C -0.18 2.14 -0.07
H 0.37 3.06 -0.28
C 0.27 -0.13 -0.36
C -1.17 2.29 2.41
H 0.93 -2.06 0.26
H -2.68 -1.51 -0.47
N 2.59 -1.05 -0.47
C -1.60 -1.63 -0.49
H 2.79 -0.59 0.40
O -1.08 -0.31 -0.39
H 2.80 -0.35 -1.17
H -1.55 2.35 3.39
H -1.30 -2.25 0.35

**C#CC/N=C(\CN)OC, C6H10N2O**

Rotational constants (GHz): 2.335, 1.199, 0.926

19
C#CC/N=C(\CN)OC
H 0.53 1.67 1.89
H -0.08 3.04 -2.61
H 1.16 -0.93 -1.92
H -1.89 -1.67 2.75
H -2.40 -0.97 1.18
H 1.93 0.30 -0.28
H -1.52 -2.51 1.22
C -0.02 2.00 -2.39
C 0.12 -0.61 -1.85
N -0.47 -0.95 -0.56
C 1.36 0.29 0.65
H -0.43 -1.16 -2.61
N 1.08 1.66 1.04
C -1.64 -1.54 1.71
C 0.04 0.82 -2.16
H 0.52 2.11 0.32
O -0.40 -0.83 1.71
C 0.12 -0.55 0.49
H 1.99 -0.17 1.41